## Bonds broken and formed (calculated, gas phase, 298.15 K, bond dissociation enthalpies in kcal/mol, from a machine-learned potential, ±0.4 kcal/mol)

CC(C)(O)CN + Br → CC(C)(Br)CN + O: ΔH -4.8 kcal/mol
  broken: C-O in CC(C)(O)CN 99.0, Br-H in Br 87.2
  formed: C-Br in CC(C)(Br)CN 72.4, O-H in O 118.6